Geometry of CS[C@H]1COC(=O)[C@@H]1Oc1ccccc1, C11H12O3S, calculated (isolated molecules, Å, at the energy minimum)

Rotational constants (GHz): 1.002, 0.314, 0.289

27
CS[C@H]1COC(=O)[C@@H]1Oc1ccccc1
H 0.66 -2.70 -3.12
H 3.98 -0.06 -2.60
C -2.85 2.34 0.23
H 0.46 0.51 3.31
H -1.20 0.02 -0.16
C 1.17 -1.93 -2.56
C -0.97 1.06 1.77
C 3.03 -0.45 -2.26
H -3.89 2.65 0.13
C -0.60 0.38 3.09
C 2.38 -1.43 -3.01
C 2.47 0.04 -1.09
O -1.15 -2.39 1.13
C 1.24 -0.47 -0.66
C 0.59 -1.46 -1.38
H -0.33 -1.89 -1.02
H 2.96 0.80 -0.51
O 0.76 0.08 0.50
H -2.21 3.21 0.24
H -0.39 1.97 1.60
S -2.73 1.44 1.78
H -1.20 0.70 3.93
O -0.85 -1.02 2.88
C -0.92 -1.30 1.56
H -2.60 1.71 -0.62
C -0.63 -0.02 0.76
H 2.82 -1.80 -3.92